Relaxed molecules, computed positions (pm). Atoms in the order of the SMILES, hydrogens last

Positions:
C1 132.9 87.3 -156.7
C2 56.0 -20.9 -82.9
N3 149.6 -108.1 -12.9
C4 -35.5 42.4 18.9
O5 -111.4 -64.4 79.0
C6 -195.1 -27.7 176.2
F7 -258.8 -135.1 219.4
F8 -132.3 28.2 280.3
F9 -286.2 61.3 134.8
H10 201.0 42.4 -228.8
H11 192.0 145.9 -86.4
H12 65.5 153.5 -210.7
H13 -7.3 -75.1 -154.4
H14 99.3 -181.0 36.0
H15 211.1 -153.6 -79.0
H16 23.1 92.6 95.9
H17 -104.1 112.4 -28.5

Bonds of each atom but hydrogen, with their lengths:
C1: C2 151.9, H10 108.9, H11 108.9, H12 108.8
C2: C1 151.9, N3 145.8, C4 150.8, H13 109.8
N3: C2 145.8, H14 101.2, H15 101.1
C4: C2 150.8, O5 144.1, H16 109.0, H17 108.9
O5: C4 144.1, C6 133.4
C6: O5 133.4, F7 132.1, F8 133.8, F9 133.9
F7: C6 132.1
F8: C6 133.8
F9: C6 133.9

SMILES: C[C@@H](N)COC(F)(F)F

---

Positions:
C1 -292.4 -149.4 8.2
C2 -211.1 -107.1 104.9
C3 -65.8 -141.7 113.6
C4 25.0 -19.9 96.5
C5 -2.2 88.5 199.5
O6 -23.2 74.4 317.4
N7 3.2 209.9 133.6
C8 20.4 200.0 -3.6
O9 34.8 293.4 -78.2
C10 13.8 51.9 -39.0
C11 114.4 9.3 -142.2
C12 76.5 -64.3 -246.7
C13 256.6 51.7 -120.4
H14 -396.8 -121.6 6.2
H15 -256.5 -214.2 -70.8
H16 -250.2 -43.0 183.2
H17 -44.4 -186.0 211.0
H18 -40.1 -215.0 36.9
H19 128.5 -50.9 112.9
H20 -4.7 298.4 181.2
H21 -86.9 36.0 -78.4
H22 -27.2 -91.4 -261.6
H23 148.2 -98.3 -320.2
H24 293.3 20.3 -22.5
H25 322.0 8.8 -196.2
H26 264.7 160.3 -125.1

Bonds of each atom but hydrogen, with their lengths:
C1: C2 133.2, H14 108.1, H15 108.3
C2: C1 133.2, C3 149.6, H16 108.5
C3: C2 149.6, C4 152.9, H17 109.1, H18 109.2
C4: C3 152.9, C5 152.0, C10 153.8, H19 109.3
C5: C4 152.0, O6 120.6, N7 138.2
O6: C5 120.6
N7: C5 138.2, C8 138.6, H20 100.8
C8: N7 138.6, O9 120.4, C10 152.4
O9: C8 120.4
C10: C4 153.8, C8 152.4, C11 150.3, H21 109.3
C11: C10 150.3, C12 133.3, C13 150.0
C12: C11 133.3, H22 108.2, H23 108.2
C13: C11 150.0, H24 109.2, H25 108.9, H26 109.0

Double bonds: C1=C2, C5=O6, C8=O9, C11=C12

SMILES: C=CC[C@@H]1C(=O)NC(=O)[C@H]1C(=C)C